**Conformers (calculated, isolated molecules, atoms numbered as in the SMILES, hydrogens last, ±0.1 kcal/mol)**

**CP(C)C[P@](C/C=N/O)c1cccc(CN[C@@H]2CCCN2)c1**

conformer: shape | ΔE (kcal/mol)
- 1: C1-P2-C4-P5 -78°; P2-C4-P5-C6 -70°; C4-P5-C6-C7 -35°; P5-C6-C7-N8 -84°; C7-N8-O9-H34 -166°; hydrogen bond O9-H···N21 1.85 Å | 0.00
- 2: C1-P2-C4-P5 178°; P2-C4-P5-C6 -81°; C4-P5-C6-C7 -56°; P5-C6-C7-N8 101°; C7-N8-O9-H34 -175° | 3.36
- 3: C1-P2-C4-P5 -75°; P2-C4-P5-C6 -67°; C4-P5-C6-C7 -39°; P5-C6-C7-N8 -109°; C7-N8-O9-H34 173° | 4.34
- 4: C1-P2-C4-P5 164°; P2-C4-P5-C6 166°; C4-P5-C6-C7 -178°; P5-C6-C7-N8 112°; C7-N8-O9-H34 179° | 6.30
- 5: C1-P2-C4-P5 179°; P2-C4-P5-C6 -179°; C4-P5-C6-C7 77°; P5-C6-C7-N8 -110°; C7-N8-O9-H34 178° | 6.90

**CP(C)C[P@](C/C=N\O)c1cccc(CN[C@H]2CCCN2)c1**

- 1: C1-P2-C4-P5 92°; P2-C4-P5-C6 -74°; C4-P5-C6-C7 -155°; P5-C6-C7-N8 119°; C7-N8-O9-H34 -161°; hydrogen bond O9-H···N21 1.76 Å | 0.00
- 2: C1-P2-C4-P5 -76°; P2-C4-P5-C6 -169°; C4-P5-C6-C7 -51°; P5-C6-C7-N8 98°; C7-N8-O9-H34 177° | 6.39
- 3: C1-P2-C4-P5 61°; P2-C4-P5-C6 -167°; C4-P5-C6-C7 -51°; P5-C6-C7-N8 -101°; C7-N8-O9-H34 179° | 6.75
- 4: C1-P2-C4-P5 44°; P2-C4-P5-C6 -97°; C4-P5-C6-C7 -175°; P5-C6-C7-N8 -89°; C7-N8-O9-H34 -180° | 6.91
- 5: C1-P2-C4-P5 -75°; P2-C4-P5-C6 -79°; C4-P5-C6-C7 -169°; P5-C6-C7-N8 -88°; C7-N8-O9-H34 180° | 7.91

**CP(C)C[P@](C/C=N\O)c1cccc(CN[C@@H]2CCCN2)c1**

- 1: C1-P2-C4-P5 -44°; P2-C4-P5-C6 -169°; C4-P5-C6-C7 -50°; P5-C6-C7-N8 -95°; C7-N8-O9-H34 167°; hydrogen bond O9-H···N21 1.78 Å | 0.00
- 2: C1-P2-C4-P5 77°; P2-C4-P5-C6 179°; C4-P5-C6-C7 74°; P5-C6-C7-N8 -105°; C7-N8-O9-H34 -177° | 3.33
- 3: C1-P2-C4-P5 171°; P2-C4-P5-C6 -180°; C4-P5-C6-C7 74°; P5-C6-C7-N8 -105°; C7-N8-O9-H34 -177° | 3.44
- 4: C1-P2-C4-P5 76°; P2-C4-P5-C6 177°; C4-P5-C6-C7 -159°; P5-C6-C7-N8 -94°; C7-N8-O9-H34 -179° | 4.24
- 5: C1-P2-C4-P5 163°; P2-C4-P5-C6 44°; C4-P5-C6-C7 -178°; P5-C6-C7-N8 131°; C7-N8-O9-H34 -179° | 4.55

**CC(=O)c1cnc(Oc2cccc3cccnc23)c(C)n1**

- 1: C1-C2-C4-C5 179°; N6-C7-O8-C9 20°; C7-O8-C9-C10 -119° | 0.00
- 2: C1-C2-C4-C5 -178°; N6-C7-O8-C9 24°; C7-O8-C9-C10 -121° | 0.01

**N[C@](O)(F)C[SiH3]**

- 1: H7-N1-C2-O3 175°; N1-C2-O3-H9 -170°; N1-C2-C5-Si6 -53° | 0.00
- 2: H7-N1-C2-O3 -72°; N1-C2-O3-H9 -41°; N1-C2-C5-Si6 -72° | 0.01
- 3: H7-N1-C2-O3 -73°; N1-C2-O3-H9 -40°; N1-C2-C5-Si6 179° | 0.44
- 4: H7-N1-C2-O3 -69°; N1-C2-O3-H9 -41°; N1-C2-C5-Si6 70° | 0.56
- 5: H7-N1-C2-O3 -174°; N1-C2-O3-H9 29°; N1-C2-C5-Si6 179° | 1.29

**C#CCC/N=C(/Cc1ccc(Cl)cc1)OC**

- 1: C2-C3-C4-N5 69°; C3-C4-N5-C6 -121°; N5-C6-C7-C8 -106°; C6-C7-C8-C9 38°; N5-C6-O15-C16 -175° | 0.00
- 2: C2-C3-C4-N5 66°; C3-C4-N5-C6 -147°; N5-C6-C7-C8 -100°; C6-C7-C8-C9 42°; N5-C6-O15-C16 -180° | 0.00
- 3: C2-C3-C4-N5 -177°; C3-C4-N5-C6 -84°; N5-C6-C7-C8 -104°; C6-C7-C8-C9 -137°; N5-C6-O15-C16 -170° | 0.47